# Isomers, computed (gas phase, 298.15 K)

## C7H9F (±0.18 kcal/mol)

| isomer | relative enthalpy (kcal/mol) |
| --- | --- |
| C=CCC(=C)/C=C/F | 0.0 |
| C=CCC(=C)/C=C\F | 0.9 |

## C6H12N2O3 (±0.5 kcal/mol)

| isomer | relative enthalpy (kcal/mol) |
| --- | --- |
| CC(C)(C)NC(=O)NC(=O)O | 0.0 |
| COC(=O)NC(=O)NC(C)C | 12.4 |
| CCNC(=O)[C@@H](N)OC(C)=O | 24.9 |
| CN(CCO)C(=O)CC(N)=O | 29.8 |
| CN(CCC(=O)O)C(=O)CN | 30.7 |
| CN(C)CC(=O)NCC(=O)O | 34.3 |
| COCNC(=O)CNC(C)=O | 36.3 |
| COCC(=O)NCNC(C)=O | 36.9 |
| CO[C@@H]1C[C@@H](C(=O)O)NCN1 | 49.2 |
| CC(=O)O[C@@H]1CN(N)CCO1 | 70.6 |
| NC(=O)[C@@H]1C[C@H](NO)CCO1 | 72.3 |
| CO[C@@]1([N+](=O)[O-])CC[C@@H](N)C1 | 114.7 |

## C7H6BrN3 (±0.5 kcal/mol)

| isomer | relative enthalpy (kcal/mol) |
| --- | --- |
| Nc1nc2ccc(Br)cc2[nH]1 | 0.0 |
| Nc1ccc2nc(Br)[nH]c2c1 | 7.1 |

## C8H14ClF3N2O4 (±0.3 kcal/mol)

| isomer | relative enthalpy (kcal/mol) |
| --- | --- |
| OC[C@@H]1CC[C@@H]([C@](O)(NO)OC(F)(F)F)N[C@@H]1Cl | 0.0 |
| OC[C@@H]1CC[C@@H]([C@@](O)(NO)OC(F)(F)F)N[C@@H]1Cl | 3.6 |
| OC[C@@H]1CC[C@@H]([C@@](O)(NO)OC(F)(F)F)N[C@H]1Cl | 4.2 |
| OC[C@@H]1CC[C@@H]([C@](O)(NO)OC(F)(F)F)N[C@H]1Cl | 7.1 |

## C9H18N2 (±0.2 kcal/mol)

| isomer | relative enthalpy (kcal/mol) |
| --- | --- |
| C1CCN[C@@H]2CNC[C@@H]2CC1 | 0.0 |
| C1CCN[C@@H]2CNC[C@H]2CC1 | 2.5 |

## C6H9BBrNO7S (±0.3 kcal/mol)

| isomer | relative enthalpy (kcal/mol) |
| --- | --- |
| CC(=O)[C@@]1(B(O)O)OC[C@@](O)(Br)[C@H]([N+](=O)[O-])S1 | 0.0 |
| CC(=O)[C@@]1(B(O)O)OC[C@](O)(Br)[C@H]([N+](=O)[O-])S1 | 1.1 |
| CC(=O)[C@@]1(B(O)O)OC[C@](O)(Br)[C@@H]([N+](=O)[O-])S1 | 3.6 |
| CC(=O)[C@@]1(B(O)O)OC[C@@](O)(Br)[C@@H]([N+](=O)[O-])S1 | 6.3 |